Conformers, computed (gas phase, atoms numbered as in the SMILES, hydrogens last, ±0.4 kJ/mol)

C[C@H]1S[C@H]2[C@H](N)[C@H](C(F)F)C[C@H]2[C@@H]1O

| conformer | shape | relative energy (kJ/mol) |
| --- | --- | --- |
| 1 | C4-C5-N6-H21 170°; C5-C7-C8-F9 172°; C12-C13-O14-H29 -54° | 0.0 |
| 2 | C4-C5-N6-H21 -43°; C5-C7-C8-F9 -60°; C12-C13-O14-H29 171° | 2.3 |
| 3 | C4-C5-N6-H21 75°; C5-C7-C8-F9 -178°; C12-C13-O14-H29 -55° | 4.8 |
| 4 | C4-C5-N6-H21 169°; C5-C7-C8-F9 57°; C12-C13-O14-H29 -173° | 4.9 |
| 5 | C4-C5-N6-H21 169°; C5-C7-C8-F9 173°; C12-C13-O14-H29 63° | 6.5 |

C[C@H]1S[C@H]2[C@H](N)[C@H](C(F)F)C[C@@H]2[C@@H]1O

| conformer | shape | relative energy (kJ/mol) |
| --- | --- | --- |
| 1 | C4-C5-N6-H21 77°; C5-C7-C8-F9 -177°; C12-C13-O14-H29 65° | 0.0 |
| 2 | C4-C5-N6-H21 -179°; C5-C7-C8-F9 72°; C12-C13-O14-H29 -175° | 3.6 |
| 3 | C4-C5-N6-H21 169°; C5-C7-C8-F9 176°; C12-C13-O14-H29 -60° | 9.0 |
| 4 | C4-C5-N6-H21 -54°; C5-C7-C8-F9 -174°; C12-C13-O14-H29 -174° | 11.0 |
| 5 | C4-C5-N6-H21 -174°; C5-C7-C8-F9 -173°; C12-C13-O14-H29 71° | 13.1 |

C[C@H]1S[C@@H]2[C@H](N)[C@H](C(F)F)C[C@@H]2[C@H]1O

| conformer | shape | relative energy (kJ/mol) |
| --- | --- | --- |
| 1 | C4-C5-N6-H21 48°; C5-C7-C8-F9 56°; C12-C13-O14-H29 69° | 0.0 |
| 2 | C4-C5-N6-H21 49°; C5-C7-C8-F9 174°; C12-C13-O14-H29 55° | 9.5 |
| 3 | C4-C5-N6-H21 -63°; C5-C7-C8-F9 72°; C12-C13-O14-H29 71° | 12.7 |
| 4 | C4-C5-N6-H21 -44°; C5-C7-C8-F9 178°; C12-C13-O14-H29 72° | 12.9 |
| 5 | C4-C5-N6-H21 62°; C5-C7-C8-F9 -64°; C12-C13-O14-H29 -162° | 16.6 |